Enthalpies of isomers, calculated (gas phase, 298.15 K)

**C12H10FNO (±1 kJ/mol)**

| isomer | ΔH relative to the lowest isomer listed (kJ/mol) |
| --- | --- |
| C=C(CO/C=C/C#N)c1ccc(F)cc1 | 0 |
| C=C(CO/C=C\C#N)c1ccc(F)cc1 | 3 |

**C13H18ClNO (±3 kJ/mol)**

| isomer | ΔH relative to the lowest isomer listed (kJ/mol) |
| --- | --- |
| CC(C)(C)CN(C=O)Cc1ccc(Cl)cc1 | 0 |
| CC(C)CC(=O)N(C)Cc1ccc(Cl)cc1 | 0 |
| OCC[C@@H]1NC[C@@H](Cl)CCc2ccccc21 | 54 |
| CO/C(Cc1ccc(Cl)cc1)=N/CC(C)C | 68 |
| ClC1(Oc2ccccc2)CCCNCCC1 | 94 |

**C14H23NSi (±1.1 kJ/mol)**

| isomer | ΔH relative to the lowest isomer listed (kJ/mol) |
| --- | --- |
| C[Si](C)(C)[C@@H]1CC[C@H](c2ccc(N)cc2)C1 | 0 |
| C[Si](C)(C)[C@@H]1CC[C@@H](c2ccc(N)cc2)C1 | 2 |